**Reaction enthalpies from bond strengths, computed (isolated molecules, 298.15 K, bond dissociation enthalpies in kJ/mol, from a machine-learned potential, ±2 kJ/mol)**

CNC1COC(C(C)(C)C)N1 + CCl (chloromethane) → C (methane) + CNC1COC(C(C)(C)CCl)N1; broken H-C in CNC1COC(C(C)(C)C)N1 425, C-Cl in CCl (chloromethane) 350; formed H-C in C (methane) 438, C-Cl in CNC1COC(C(C)(C)CCl)N1 351; ΔH 775 - 789 = -14 kJ/mol